**Conformers, calculated (isolated molecules, atoms numbered as in the SMILES, hydrogens last, machine-learned potential, ±0.1 kcal/mol)**

C#C/C=C/N[C@H](C=C)NC(C)=O:

conformer: shape | relative energy (kcal/mol)
- 1: C3-C4-N5-C6 145°; C4-N5-C6-C7 63°; N5-C6-C7-C8 -144°; N5-C6-N9-C10 -62°; C6-N9-C10-C11 170° | 0.00
- 2: C3-C4-N5-C6 -18°; C4-N5-C6-C7 68°; N5-C6-C7-C8 -154°; N5-C6-N9-C10 -65°; C6-N9-C10-C11 173° | 0.44
- 3: C3-C4-N5-C6 12°; C4-N5-C6-C7 -171°; N5-C6-C7-C8 14°; N5-C6-N9-C10 -118°; C6-N9-C10-C11 179° | 0.68
- 4: C3-C4-N5-C6 -7°; C4-N5-C6-C7 -157°; N5-C6-C7-C8 -127°; N5-C6-N9-C10 -121°; C6-N9-C10-C11 174° | 0.70
- 5: C3-C4-N5-C6 -145°; C4-N5-C6-C7 -168°; N5-C6-C7-C8 118°; N5-C6-N9-C10 53°; C6-N9-C10-C11 -176°; hydrogen bond N5-H···O12 2.25 Å | 1.57

C#C/C=C\N[C@H](C=C)NC(C)=O:

- 1: C3-C4-N5-C6 -153°; C4-N5-C6-C7 -169°; N5-C6-C7-C8 10°; N5-C6-N9-C10 -90°; C6-N9-C10-C11 176° | 0.00
- 2: C3-C4-N5-C6 -153°; C4-N5-C6-C7 -170°; N5-C6-C7-C8 -138°; N5-C6-N9-C10 -93°; C6-N9-C10-C11 176° | 0.18
- 3: C3-C4-N5-C6 -151°; C4-N5-C6-C7 -171°; N5-C6-C7-C8 -139°; N5-C6-N9-C10 -91°; C6-N9-C10-C11 173° | 0.23
- 4: C3-C4-N5-C6 15°; C4-N5-C6-C7 -174°; N5-C6-C7-C8 118°; N5-C6-N9-C10 54°; C6-N9-C10-C11 -170° | 0.87
- 5: C3-C4-N5-C6 156°; C4-N5-C6-C7 -167°; N5-C6-C7-C8 131°; N5-C6-N9-C10 -149°; C6-N9-C10-C11 -176° | 1.95

C#C/C=C/N[C@H](C=C)OC(C)=O:

- 1: C3-C4-N5-C6 150°; C4-N5-C6-C7 59°; N5-C6-C7-C8 -127°; N5-C6-O9-C10 -67°; C6-O9-C10-C11 177° | 0.00
- 2: C3-C4-N5-C6 12°; C4-N5-C6-C7 -171°; N5-C6-C7-C8 19°; N5-C6-O9-C10 -126°; C6-O9-C10-C11 175° | 1.18
- 3: C3-C4-N5-C6 -7°; C4-N5-C6-C7 64°; N5-C6-C7-C8 -141°; N5-C6-O9-C10 -69°; C6-O9-C10-C11 178° | 1.31
- 4: C3-C4-N5-C6 -152°; C4-N5-C6-C7 -168°; N5-C6-C7-C8 -121°; N5-C6-O9-C10 -139°; C6-O9-C10-C11 178° | 1.77
- 5: C3-C4-N5-C6 -148°; C4-N5-C6-C7 -168°; N5-C6-C7-C8 -143°; N5-C6-O9-C10 54°; C6-O9-C10-C11 -178°; hydrogen bond N5-H···O12 2.23 Å | 2.29

C#C/C=C/N[C@H](C=C)[S@](C)=O:

- 1: C3-C4-N5-C6 15°; C4-N5-C6-C7 -75°; N5-C6-C7-C8 154°; N5-C6-S9-C10 72°; hydrogen bond N5-H···O11 2.10 Å | 0.00
- 2: C3-C4-N5-C6 -150°; C4-N5-C6-C7 -64°; N5-C6-C7-C8 144°; N5-C6-S9-C10 69°; hydrogen bond N5-H···O11 2.18 Å | 1.36
- 3: C3-C4-N5-C6 -148°; C4-N5-C6-C7 -73°; N5-C6-C7-C8 -9°; N5-C6-S9-C10 68°; hydrogen bond N5-H···O11 2.14 Å | 1.78
- 4: C3-C4-N5-C6 -11°; C4-N5-C6-C7 -74°; N5-C6-C7-C8 124°; N5-C6-S9-C10 171° | 1.87
- 5: C3-C4-N5-C6 159°; C4-N5-C6-C7 -99°; N5-C6-C7-C8 12°; N5-C6-S9-C10 -71° | 2.78

C#C/C=C/N[C@H](C=C)[S@@](C)=O:

- 1: C3-C4-N5-C6 1°; C4-N5-C6-C7 -82°; N5-C6-C7-C8 -3°; N5-C6-S9-C10 -73°; hydrogen bond N5-H···O11 2.17 Å | 0.00
- 2: C3-C4-N5-C6 14°; C4-N5-C6-C7 -77°; N5-C6-C7-C8 142°; N5-C6-S9-C10 -152°; hydrogen bond N5-H···O11 2.13 Å | 0.36
- 3: C3-C4-N5-C6 -149°; C4-N5-C6-C7 -62°; N5-C6-C7-C8 132°; N5-C6-S9-C10 -159°; hydrogen bond N5-H···O11 2.25 Å | 1.29
- 4: C3-C4-N5-C6 158°; C4-N5-C6-C7 -73°; N5-C6-C7-C8 -3°; N5-C6-S9-C10 -69°; hydrogen bond N5-H···O11 2.26 Å | 1.43
- 5: C3-C4-N5-C6 153°; C4-N5-C6-C7 -65°; N5-C6-C7-C8 123°; N5-C6-S9-C10 -67°; hydrogen bond N5-H···O11 2.25 Å | 1.82

C#C/C=C\N[C@H](C=C)[S@](C)=O:

- 1: C3-C4-N5-C6 -156°; C4-N5-C6-C7 -171°; N5-C6-C7-C8 6°; N5-C6-S9-C10 51° | 0.00
- 2: C3-C4-N5-C6 -159°; C4-N5-C6-C7 -174°; N5-C6-C7-C8 158°; N5-C6-S9-C10 55° | 1.00
- 3: C3-C4-N5-C6 -154°; C4-N5-C6-C7 -60°; N5-C6-C7-C8 145°; N5-C6-S9-C10 68°; hydrogen bond N5-H···O11 2.24 Å | 1.05
- 4: C3-C4-N5-C6 157°; C4-N5-C6-C7 -98°; N5-C6-C7-C8 9°; N5-C6-S9-C10 -70° | 1.16
- 5: C3-C4-N5-C6 -153°; C4-N5-C6-C7 -71°; N5-C6-C7-C8 -11°; N5-C6-S9-C10 66°; hydrogen bond N5-H···O11 2.21 Å | 1.57